**Electron affinities of radicals (calculated, gas phase, 298.15 K, machine-learned potential, ±0.02 eV)**

| radical | anion | electron affinity (eV) |
| --- | --- | --- |
| CC(=O)[C]1CCCO1 | CC(=O)[C-]1CCCO1 | 1.039 |
| [CH2]C(=O)C1CCCO1 | [CH2-]C(=O)C1CCCO1 | 1.945 |